# Enthalpies of isomers (calculated, isolated molecules, 298.15 K)

## C9H19ClN4O (±1 kJ/mol)

isomer                                              enthalpy above the lowest of these (kJ/mol)
C[C@@]1(N)NC[C@@H]2C[C@H](Cl)[C@H](CN)N[C@H]2O1     24
C[C@@]1(N)NC[C@@H]2C[C@@H](Cl)[C@H](CN)N[C@H]2O1    20
C[C@@]1(N)NC[C@@H]2C[C@H](Cl)[C@H](CN)N[C@@H]2O1    9
C[C@@]1(N)NC[C@@H]2C[C@@H](Cl)[C@@H](CN)N[C@@H]2O1  0

## C4H8N2O5 (±2 kJ/mol)

isomer                          enthalpy above the lowest of these (kJ/mol)
CO[C@@H](N)C(=O)OC[N+](=O)[O-]  80
NCCOC(=O)OC[N+](=O)[O-]         33
O=C(NC[N+](=O)[O-])OCCO         0

## C11H11F3O2 (±3 kJ/mol)

isomer                             enthalpy above the lowest of these (kJ/mol)
Cc1c(CO)ccc2c1C[C@@H](C(F)(F)F)O2  99
CC(=O)Cc1cccc(COC(F)(F)F)c1        84
CC(=O)c1cc(CCO)cc(C(F)(F)F)c1      79
CCc1c(C(=O)OC)cccc1C(F)(F)F        60
COC(=O)c1cccc(CCC(F)(F)F)c1        30
CC(C)c1ccc(C(=O)O)cc1C(F)(F)F      0

## C6H8FNO3 (±2 kJ/mol)

isomer                           enthalpy above the lowest of these (kJ/mol)
COC(=O)[C@@H]1CC(=O)N(F)C1       251
CC(=O)O[C@@H]1CC(=O)N(F)C1       234
CC(=O)ON1C[C@@H](F)CC1=O         174
CC(=O)N[C@@H]1C[C@@H](F)C(=O)O1  31
COC(=O)N1C[C@@H](F)CC1=O         30
CC(=O)N[C@@H]1C[C@@H](F)OC1=O    0

## C7H10O6 (±2 kJ/mol)

isomer                         enthalpy above the lowest of these (kJ/mol)
COC(=O)CC(=O)[C@@H](O)C(=O)OC  153
CC(=O)O[C@@H](O)C(=O)CCC(=O)O  64
O=C(O)CCC(=O)[C@@H](O)CC(=O)O  45
CC(=O)O[C@@H](CCC(=O)O)C(=O)O  9
CC(=O)OC(CC(=O)O)CC(=O)O       0

## C6H13NO2S2 (±2 kJ/mol)

isomer                      enthalpy above the lowest of these (kJ/mol)
CSN1CC[C@@H](S(C)(=O)=O)C1  74
CS(=O)(=O)C1CCN(S)CC1       52
CS(=O)(=O)N1CCC(S)CC1       0

## C7H11NO2 (±1.9 kJ/mol)

isomer                     enthalpy above the lowest of these (kJ/mol)
CC#CCN(C=O)COC             212
C=CCOCOCCC#N               174
CC(=O)C(=C=O)CN(C)C        122
CN(C)C1=C[C@@H](C(=O)O)C1  115
C=C(C)CC(=O)C(=O)CN        99
C=CCNC(=O)OCC=C            91
CN1CC[C@@H](C=O)CC1=O      3
C=C(C)CC(=O)CC(N)=O        0

## C13H18S (±1 kJ/mol)

isomer                   enthalpy above the lowest of these (kJ/mol)
CSC/C=C\c1cccc(C(C)C)c1  8
CSC/C=C/c1cccc(C(C)C)c1  0